Enthalpies of isomers, computed (gas phase, 298.15 K, machine-learned potential, ±0.2 kcal/mol):

**C16H17NO**

| isomer | relative enthalpy (kcal/mol) |
| --- | --- |
| O/N=C(/CCc1ccccc1)Cc1ccccc1 | 0.8 |
| O/N=C(\CCc1ccccc1)Cc1ccccc1 | 0.0 |

**C9H8ClF3O2**

| isomer | relative enthalpy (kcal/mol) |
| --- | --- |
| C#C[C@@H]1[C@H](Cl)[C@@H]2COC[C@@]12OC(F)(F)F | 33.0 |
| C#C[C@@H]1[C@@H](Cl)[C@@H]2COC[C@@]12OC(F)(F)F | 27.5 |
| C#C[C@@H]1[C@@H](Cl)[C@@H]2COC[C@]12OC(F)(F)F | 0.0 |

**C3H3F4N**

| isomer | relative enthalpy (kcal/mol) |
| --- | --- |
| F[N@@]1C[C@H]1C(F)(F)F | 3.0 |
| F[N@@]1C[C@@H]1C(F)(F)F | 0.0 |